Distorted molecules: calculated positions (Å) and forces (eV/Å, ±0.009); atoms in the order of the SMILES, hydrogens last

**CS(=O)(=O)C#CCc1ccco1**

Energy above the relaxed shape: 1.153 eV

atom x y z Fx Fy Fz
C1 3.535 0.063 -1.739 -0.742 1.610 -3.085
S2 3.043 -0.497 -0.219 -0.142 0.068 1.098
O3 2.741 -1.868 -0.375 -0.069 -1.175 0.222
O4 3.919 -0.005 0.784 0.856 -0.213 0.293
C5 1.608 0.316 0.085 -5.133 2.718 0.565
C6 0.515 0.916 0.298 6.424 -3.823 -1.377
C7 -0.743 1.434 0.507 -4.476 1.121 1.876
C8 -1.918 0.383 0.626 1.699 5.193 0.778
C9 -1.890 -0.901 0.466 -2.988 -1.356 0.358
C10 -3.252 -1.294 0.652 -1.937 -0.554 -0.073
C11 -4.002 -0.186 0.875 1.318 0.214 0.805
O12 -3.177 0.910 1.006 1.768 -1.092 -1.676
H13 2.709 -0.197 -2.545 1.854 0.365 1.673
H14 4.520 -0.371 -1.977 -0.567 -0.008 0.078
H15 3.641 1.182 -1.695 -0.081 -1.064 -0.052
H16 -1.011 2.165 -0.261 0.047 -0.092 -0.003
H17 -0.777 1.995 1.478 0.150 -0.265 -0.749
H18 -1.148 -1.562 0.270 2.308 -1.332 -0.637
H19 -3.718 -2.268 0.620 0.399 -0.065 -0.176
H20 -5.012 0.041 1.092 -0.690 -0.249 0.080

**O=C1NC(=O)[C@H](B(O)O)[C@H]1[C@H]1CO1**

Energy above the relaxed shape: 2.377 eV

atom x y z Fx Fy Fz
O1 -2.512 1.495 1.197 -0.358 -0.167 -0.049
C2 -1.389 1.126 0.986 0.135 2.447 2.918
N3 -0.278 1.548 1.853 -0.855 -3.881 -4.742
C4 0.912 0.901 1.448 -4.303 2.046 -0.905
O5 1.932 1.166 1.952 3.937 -0.074 1.400
C6 0.607 0.107 0.231 -0.290 -0.395 -1.299
B7 1.708 0.233 -0.950 2.135 2.100 6.867
O8 1.416 -0.055 -2.123 -6.183 -3.002 -1.959
O9 2.990 0.697 -0.665 -0.856 0.044 3.053
C10 -0.931 0.352 -0.161 3.040 -2.102 1.355
C11 -1.703 -0.949 -0.333 -1.468 4.036 1.729
C12 -1.127 -2.073 -0.839 -6.163 -5.386 -2.904
O13 -1.300 -2.043 0.517 -0.374 0.481 1.536
H14 -0.392 2.107 2.619 -0.298 1.544 2.238
H15 0.695 -0.899 0.606 -0.088 -0.842 0.006
H16 2.031 0.188 -2.687 4.535 1.478 -4.475
H17 3.038 0.861 0.371 -0.031 -0.323 -2.929
H18 -0.982 0.974 -1.007 -0.261 0.622 -1.279
H19 -2.769 -0.745 -0.378 0.006 -0.426 -0.026
H20 -1.870 -2.850 -1.445 1.875 1.878 1.564
H21 -0.238 -2.119 -1.194 5.863 -0.077 -2.100